Reaction enthalpies from bond strengths, calculated (isolated molecules, 298.15 K, bond dissociation enthalpies in kcal/mol, ±0.6 kcal/mol):

C=CC(C=O)c1cccs1 + hydrogen, [H][H] -> 2-allylthiophene, C=CCc1cccs1 + formaldehyde, C=O
Broken: C-C in C=CC(C=O)c1cccs1 59.2, H-H in hydrogen, [H][H] 104.1
Formed: C-H in 2-allylthiophene, C=CCc1cccs1 77.8, C-H in formaldehyde, C=O 88.1
ΔH = 163.3 - 165.9 = -2.6 kcal/mol

N#Cc1ccc(COP(=O)(O)O)cc1 + chloromethane, CCl -> Cc1ccc(C#N)cc1 + O=P(O)(O)OCCl
Broken: C-C in N#Cc1ccc(COP(=O)(O)O)cc1 103.0, C-Cl in chloromethane, CCl 83.6
Formed: C-C in Cc1ccc(C#N)cc1 104.2, C-Cl in O=P(O)(O)OCCl 83.9
ΔH = 186.6 - 188.1 = -1.5 kcal/mol